# Enthalpies of homolysis (computed, isolated molecules, 298.15 K, ±2 kJ/mol)

## COC1CCCC1C(=O)N=[N+]=[N-]

bond	radicals formed	enthalpy of homolysis (kJ/mol)
C-H	COC1CC[CH]C1C(=O)N=[N+]=[N-] + [H]	410.9
C-H	COC1[CH]CCC1C(=O)N=[N+]=[N-] + [H]	410.8
C-H	COC1C[CH]CC1C(=O)N=[N+]=[N-] + [H]	408.0
C-H	[CH2]OC1CCCC1C(=O)N=[N+]=[N-] + [H]	401.7
C-H	CO[C]1CCCC1C(=O)N=[N+]=[N-] + [H]	397.2
C-H	COC1CCC[C]1C(=O)N=[N+]=[N-] + [H]	379.4
C-C	COC1[CH]CCC1 + [N-]=[N+]=N[C]=O	371.7
C-O	C[O] + [N-]=[N+]=NC(=O)C1[CH]CCC1	353.6
C-O	[CH3] + [N-]=[N+]=NC(=O)C1CCCC1[O]	351.4
C-N	COC1CCCC1[C]=O + [N]=[N+]=[N-]	331.1

## COC1CCCC1C(=O)O

bond	radicals formed	enthalpy of homolysis (kJ/mol)
C-O	COC1CCCC1[C]=O + [OH]	458.8
O-H	COC1CCCC1C([O])=O + [H]	456.8
C-H	COC1[CH]CCC1C(=O)O + [H]	411.2
C-H	COC1CC[CH]C1C(=O)O + [H]	408.9
C-H	COC1C[CH]CC1C(=O)O + [H]	408.2
C-H	[CH2]OC1CCCC1C(=O)O + [H]	401.7
C-H	CO[C]1CCCC1C(=O)O + [H]	399.2
C-C	COC1[CH]CCC1 + O=[C]O	381.5
C-H	COC1CCC[C]1C(=O)O + [H]	378.8
C-O	C[O] + O=C(O)C1[CH]CCC1	355.5
C-O	[CH3] + [O]C1CCCC1C(=O)O	350.5